## Isomers of C11H12F3NOS, calculated (gas phase, 298.15 K, from a machine-learned potential, ±1.1 kJ/mol)

| isomer | ΔH relative to the lowest isomer listed (kJ/mol) |
| --- | --- |
| C/N=C(/C[S@](C)=O)c1ccc(C(F)(F)F)cc1 | 0 |
| C/N=C(\C[S@](C)=O)c1ccc(C(F)(F)F)cc1 | 3 |